**Geometry, calculated (isolated molecules, Å, at the energy minimum)**

CSc1c(S)cc(C(=O)Cc2cc(S)ccc2S)nc1NC(C)=O, C16H16N2O2S4

40
CSc1c(S)cc(C(=O)Cc2cc(S)ccc2S)nc1NC(C)=O C16H16N2O2S4
C 2.0571 0.2292 -1.9343
C 2.7436 -0.8274 0.1084
S 4.6458 0.6260 -1.3319
S -2.7680 1.7452 2.3477
C 0.7879 -0.2692 -1.7054
C -0.2852 0.0232 -2.7242
H -3.7618 3.7384 0.5545
C 1.4138 -1.2897 0.2254
C -3.3562 3.0165 -1.4208
C -1.7174 -0.2971 -2.3713
N 0.4569 -1.0254 -0.6504
H -0.6098 -2.7396 4.0034
S 3.9365 -1.2399 1.3449
H -0.6431 -4.0126 2.7858
C -2.2672 0.7911 -0.1941
C -3.3482 2.9325 -0.0365
H -1.7522 -1.1969 -1.7630
C -2.7912 1.8170 0.5863
H 2.4732 -0.0903 2.8811
H 5.2407 0.0752 -0.2636
N 1.1010 -2.1174 1.3101
H -2.1955 0.5373 2.4290
H -3.7681 3.8921 -1.9034
H 0.9086 -3.4822 3.4421
O 0.0251 0.5442 -3.7773
C -0.0845 -3.1501 3.1467
O -0.9880 -1.3575 1.8568
C 3.5122 0.0162 2.5790
H 2.2424 0.8186 -2.8202
H -1.8298 -0.0775 0.2779
C 3.0667 -0.0498 -1.0112
C -2.2943 0.8578 -1.5851
H 1.8955 -2.5827 1.7205
H -1.7707 1.6706 -4.2906
S -2.9690 2.1759 -3.9661
H -2.2670 -0.4401 -3.3001
H 4.1630 -0.1525 3.4336
C -0.0598 -2.1115 2.0534
C -2.8290 1.9931 -2.2107
H 3.6858 1.0091 2.1735

Rotational constants (GHz): 0.231, 0.126, 0.097

C#Cc1cc(CCc2cccnc2)ccc1O[C@@H]1CCCCN1, C20H22N2O

45
C#Cc1cc(CCc2cccnc2)ccc1O[C@@H]1CCCCN1 C20H22N2O
H -0.5304 1.4741 2.9757
C 1.4608 -5.0954 -0.1307
C -0.3671 5.2049 -1.0803
H 1.5722 2.0974 -0.6946
C -0.5093 -3.9134 -1.1162
C -0.1487 1.1125 2.0291
H -1.5768 -3.7098 -1.0337
C -0.9011 4.2489 -0.2167
N 1.6986 -2.7524 -0.9717
C -0.5431 4.2507 1.2412
O -0.1817 -2.0195 0.2161
C 0.8222 0.1226 -0.3766
C -0.0517 -4.9132 -0.0597
C -1.3879 4.3084 -2.9057
C -1.9776 3.3092 -2.1414
H -1.5620 4.3601 -3.9727
N -0.5913 5.2507 -2.3949
H -0.3228 -4.3186 -2.1145
C 0.7195 3.4200 1.5349
C -0.3741 -0.2234 1.6947
H -0.3263 -4.5391 0.9286
H -1.3745 3.8501 1.8236
H 1.5565 3.8365 0.9718
H -2.2154 -2.4216 4.0287
H 1.2441 -0.2567 -1.2927
H 0.2783 5.9815 -0.6835
C 0.2575 -2.6030 -1.0021
C 0.5473 1.9692 1.1817
C -1.7272 3.2782 -0.7765
C -1.0872 -1.0827 2.5859
C -1.6876 -1.7944 3.3545
H 1.7325 -5.5463 -1.0905
C 1.0246 1.4523 -0.0192
H 2.0228 -2.9978 -1.8990
H -2.6162 2.5735 -2.6085
H -0.3770 5.2760 1.5751
H -0.5644 -5.8648 -0.2008
H 3.2329 -3.8387 -0.0967
H 0.9618 3.5175 2.5946
H 1.9566 -3.3355 0.9987
H -2.1622 2.5089 -0.1513
C 0.1119 -0.7195 0.4721
H 1.8057 -5.7712 0.6536
C 2.1528 -3.7445 0.0060
H 0.0052 -1.9419 -1.8362

Rotational constants (GHz): 0.498, 0.131, 0.119

O=C(O)[C@@H]1C[C@@H]2CCCC[C@H]2CO1, C10H16O3

29
O=C(O)[C@@H]1C[C@@H]2CCCC[C@H]2CO1 C10H16O3
C -2.4372 -1.4083 0.3838
C 1.7824 1.2592 0.7222
C 0.6122 1.1716 -1.3263
H -0.4828 -2.2121 0.8059
H 1.2421 2.1655 1.0228
C -1.5357 -0.1200 -1.5831
C 3.1865 1.3653 1.2957
H -2.1077 0.7757 -1.3193
C -0.3136 -0.0841 0.6148
C -0.1716 -0.0571 -0.9073
O 1.8864 1.2213 -0.6926
O 3.3893 1.4118 2.4765
C 1.0596 0.0339 1.2611
H 0.0500 2.0797 -1.0736
H -2.9561 -2.3177 0.6888
H 0.9872 0.1149 2.3455
H 1.6543 -0.8548 1.0313
O 4.1726 1.3956 0.3928
H -1.4192 -0.1155 -2.6692
H -3.2885 -1.3828 -1.6031
C -2.3037 -1.3604 -1.1353
H 0.8101 1.1747 -2.3964
H -1.7694 -2.2516 -1.4768
H 0.4094 -0.9379 -1.2067
H -3.0521 -0.5666 0.7161
H 3.7558 1.3499 -0.4809
H -0.9035 0.7974 0.9039
C -1.0731 -1.3262 1.0616
H -1.1840 -1.3212 2.1478

Rotational constants (GHz): 1.898, 0.449, 0.382

O=C(O)[C@@H]1C[C@H]2CCCC[C@@H]2CO1, C10H16O3

29
O=C(O)[C@@H]1C[C@H]2CCCC[C@@H]2CO1 C10H16O3
C 1.4346 0.5349 2.3835
O -3.7445 1.0873 -2.0656
H 2.8152 -1.1301 2.4513
H 2.5408 -0.5065 0.0777
O -2.2117 1.0202 -3.6796
C -1.6484 0.0912 -1.5237
H -1.3042 0.6825 -3.7276
H -2.0671 -0.8959 -1.2967
H -2.1729 0.5801 0.4997
C -2.6468 0.7807 -2.4375
H -0.2184 1.8930 2.0357
H -0.3159 -1.4896 0.3894
C 1.8225 -0.9039 2.0604
H 2.0514 -2.1759 0.3211
C 1.7878 -1.1418 0.5558
C 0.4493 -0.9731 -1.5612
C -0.0122 0.6187 0.3124
H 0.1904 -1.9985 -1.8431
H 1.4454 0.6985 3.4617
H -1.5653 1.9472 -0.4128
O -0.4291 -0.0666 -2.2282
C -1.4217 0.8819 -0.2311
H -0.6883 0.2241 2.3058
C 0.0577 0.8594 1.8167
H 2.1759 1.2134 1.9513
H 1.1233 -1.5851 2.5540
C 0.4244 -0.8030 -0.0393
H 0.6861 1.3043 -0.1803
H 1.4417 -0.7473 -1.9495

Rotational constants (GHz): 1.905, 0.450, 0.387

O=C(O)[C@@H]1C[C@H]2CCCC[C@H]2CO1, C10H16O3

29
O=C(O)[C@@H]1C[C@H]2CCCC[C@H]2CO1 C10H16O3
H -0.0237 -2.0772 0.0772
C 0.1404 -1.1067 -0.4011
H 1.7440 0.3649 -0.3206
C 1.4710 -0.5950 0.1295
H -1.9674 0.3349 -2.5291
H -1.9454 -0.6896 -0.1933
H -0.7086 -1.8940 -2.1989
O 1.4648 -0.1423 4.0629
H 0.7009 1.4792 1.5424
H 1.9133 -0.6349 3.3587
C 0.1706 -1.3090 -1.9164
H 0.1090 -0.2054 -3.7645
C -1.0114 1.1286 -0.7754
C 0.4603 0.4949 1.9596
H -1.6516 0.8190 1.8515
C -1.0042 -0.1748 0.0251
C 0.1487 0.0042 -2.6949
C 0.5430 0.6263 3.4724
H -1.1748 -0.8644 2.0624
H 1.0437 -1.9046 -2.1934
O 1.4391 -0.4462 1.5459
H -0.1274 1.7289 -0.5423
C -0.9356 0.0614 1.5337
H 2.2674 -1.3070 -0.0789
O -0.1751 1.3626 4.0885
H -1.8752 1.7244 -0.4746
H -1.0480 1.8000 -2.8280
H 1.0731 0.5622 -2.5223
C -1.0411 0.8597 -2.2759

Rotational constants (GHz): 1.867, 0.479, 0.418

C#CC[C@@H](C=C)C[C@@H](C=C)SC, C11H16S

28
C#CC[C@@H](C=C)C[C@@H](C=C)SC C11H16S
C -0.6373 -0.7142 3.1012
C -1.1309 0.6329 0.6985
C 0.3939 2.1400 -1.8617
C 1.8162 -1.4882 -3.0110
H 0.0625 -1.1371 0.4390
C -2.5060 0.0411 0.6375
H 0.2423 -1.2490 2.7492
C 1.3162 1.7610 -0.9786
H -3.2908 0.6724 1.0380
H -0.4273 -0.3810 -1.0536
H -1.1720 1.6451 0.2905
C 2.0817 -1.0298 -1.9281
C -2.8149 -1.1742 0.1836
H 2.2069 2.3718 -0.8692
H -3.8378 -1.5214 0.1968
H 1.5959 -1.8894 -3.9688
H -0.5129 1.5750 -2.0294
C -0.0664 -0.1657 -0.0453
S -0.7062 0.9616 2.4465
H 3.3377 0.0449 -0.6487
C 2.3726 -0.4633 -0.6121
H -1.5383 -1.2653 2.8382
C 1.2896 0.5228 -0.1254
H 1.5808 0.8147 0.8875
H 0.5289 3.0355 -2.4508
H 2.4662 -1.2753 0.1118
H -2.0704 -1.8469 -0.2183
H -0.5804 -0.6180 4.1828

Rotational constants (GHz): 1.104, 0.491, 0.467